# Computed vibrations (gas phase, harmonic)

## CS(=O)(=O)[C@@H]1CCCN[C@@H]2[C@H]1CC[C@@H]2NO, C10H20N2O3S

Harmonic vibrations (cm^-1): 30, 53, 78, 107, 122, 137, 171, 192, 211, 216, 228, 269, 283, 304, 314, 349, 355, 368, 433, 440, 460, 505, 530, 538, 596, 621, 686, 707, 744, 809, 833, 843, 874, 884, 907, 929, 956, 964, 970, 973, 990, 1005, 1028, 1056, 1068, 1075, 1120, 1139, 1144, 1157, 1169, 1182, 1216, 1231, 1240, 1253, 1272, 1275, 1292, 1293, 1307, 1315, 1330, 1341, 1350, 1363, 1368, 1379, 1382, 1394, 1396, 1407, 1413, 1462, 1464, 1484, 1494, 1497, 1499, 1506, 1519, 1521, 3019, 3020, 3028, 3035, 3038, 3042, 3059, 3064, 3065, 3068, 3085, 3088, 3094, 3116, 3136, 3168, 3179, 3436, 3507, 3842
Zero-point energy: 196.5 kcal/mol
Entropy at 298.15 K (vibrations below 60 cm^-1 counted as 60): 527.8 J/(mol K)
Rotational constants (GHz): 0.831, 0.314, 0.266

## CS(=O)(=O)[C@@H]1CCCN[C@H]2[C@@H]1CC[C@H]2NO, C10H20N2O3S

Harmonic vibrations (cm^-1): 51, 68, 89, 96, 133, 147, 190, 192, 199, 231, 248, 253, 270, 292, 296, 312, 354, 366, 398, 440, 476, 522, 548, 584, 636, 649, 674, 713, 781, 805, 835, 848, 879, 910, 917, 931, 940, 969, 972, 978, 1003, 1018, 1033, 1042, 1053, 1091, 1102, 1135, 1161, 1170, 1179, 1193, 1211, 1231, 1249, 1256, 1274, 1288, 1300, 1310, 1314, 1321, 1341, 1351, 1357, 1362, 1365, 1374, 1388, 1393, 1400, 1416, 1418, 1460, 1467, 1484, 1486, 1492, 1502, 1513, 1517, 1520, 2953, 2991, 3018, 3029, 3039, 3046, 3048, 3057, 3057, 3069, 3069, 3089, 3101, 3104, 3127, 3169, 3193, 3483, 3510, 3837
Zero-point energy: 196.9 kcal/mol
Entropy at 298.15 K (vibrations below 60 cm^-1 counted as 60): 524.8 J/(mol K)
Rotational constants (GHz): 0.878, 0.310, 0.262

## CS(=O)(=O)[C@@H]1CCCN[C@H]2[C@H]1CC[C@@H]2NO, C10H20N2O3S

Harmonic vibrations (cm^-1): 32, 48, 62, 89, 108, 147, 180, 192, 192, 233, 242, 259, 271, 284, 315, 343, 345, 366, 433, 446, 467, 512, 518, 542, 578, 622, 656, 726, 763, 782, 794, 812, 864, 891, 903, 922, 956, 966, 969, 986, 1012, 1024, 1046, 1071, 1086, 1108, 1116, 1134, 1137, 1158, 1176, 1186, 1191, 1220, 1241, 1246, 1278, 1282, 1297, 1300, 1321, 1331, 1341, 1342, 1350, 1361, 1366, 1376, 1385, 1395, 1397, 1405, 1425, 1460, 1471, 1492, 1494, 1498, 1504, 1508, 1513, 1518, 3000, 3018, 3030, 3034, 3039, 3048, 3054, 3063, 3064, 3071, 3076, 3091, 3099, 3118, 3140, 3163, 3186, 3458, 3524, 3843
Zero-point energy: 196.6 kcal/mol
Entropy at 298.15 K (vibrations below 60 cm^-1 counted as 60): 532.3 J/(mol K)
Rotational constants (GHz): 0.826, 0.326, 0.262